# Calculated geometry (isolated molecules, Å, at the energy minimum)

35
C11H21NO2
C 0.1533 -0.3628 -0.6937
H -1.6001 -2.2333 -1.6833
C 1.4055 1.8294 -0.6168
H 2.6303 -0.5039 2.3327
H -2.6270 1.3100 1.5931
H 1.8093 2.5693 0.0852
H 1.9393 -1.4110 0.9798
H 4.0541 1.4976 -2.4727
C -0.7223 1.6159 0.6158
H -2.8591 -3.5126 0.7018
H 0.7876 2.3578 -1.3548
H 2.7152 2.6446 -2.7032
C -1.4462 -2.4409 -0.6227
H -1.3022 0.3574 2.2702
C 0.5299 0.8550 0.1618
H -3.6243 -2.6573 -0.6265
H 1.0494 -0.9081 -0.9866
C -2.8146 -2.6066 0.1004
H -2.5209 -0.0342 -0.4889
O 2.4571 1.1612 -1.2809
C -2.0825 -0.4298 0.4387
H -1.1990 2.0557 -0.2639
C 3.2853 2.0724 -1.9643
H -0.8237 -3.3311 -0.5463
H -2.7161 -1.6535 1.9057
C 2.2491 -0.4194 1.3184
O 1.1550 0.4761 1.3907
C -1.7381 0.7308 1.3409
H -0.3777 -1.5395 1.0074
H 3.0346 -0.0530 0.6604
H -0.3041 -0.0000 -1.6199
N -3.0162 -1.4210 0.9655
H -0.4024 2.4355 1.2615
H 3.7579 2.7733 -1.2692
C -0.8367 -1.2237 0.0637
SMILES: COC[C@@]1(OC)CC[C@@H]2NCC[C@H]2C1

27
C7H14BNO3S
H 0.1295 2.1464 -0.0390
H 1.4793 -0.8591 3.8232
O 0.1741 -1.4043 1.4985
H 2.6570 0.1582 2.9726
C -1.5781 0.8861 0.5225
B -2.4359 -1.1914 -0.9281
H 1.5458 1.4162 1.5562
C 0.9355 -0.4954 1.8091
H -3.7255 -0.7500 -2.3140
H -2.1969 0.9507 -1.5868
O -2.0132 -2.1947 -0.1268
H -2.1545 1.7889 0.7103
H 2.5548 -1.5836 2.6373
H 2.3694 -0.3816 -2.2839
O -3.4797 -1.4885 -1.7592
C -0.1998 0.2397 -1.0423
H 2.5197 1.2203 -1.5200
C -1.7513 0.2394 -0.8879
C 1.9833 -0.6899 2.8738
C 2.1453 0.6782 -2.3867
H 2.6341 1.0615 -3.2790
N 0.8887 0.7291 1.2361
H 0.2373 -0.7477 -0.9044
H -1.2736 -1.9542 0.4487
S 0.3733 0.9321 -2.5928
H -1.7393 0.1805 1.3325
C -0.0795 1.1129 0.2302
SMILES: CS[C@@H]1[C@@H](B(O)O)C[C@H]1NC(C)=O

27
C7H14BNO3S
B 0.3275 -0.4713 2.3545
H -0.6543 -1.4350 -1.6279
H -0.9702 0.5405 3.3720
H 2.9435 -0.1352 -2.1441
O 1.3316 0.1378 3.0449
H -0.5501 -3.1298 0.1888
C 2.3107 0.7118 -1.8865
O -0.9559 -0.1212 2.6755
C 0.5798 -1.5489 1.2287
H -2.6445 2.7011 -1.7306
C -0.6910 -2.1097 0.5384
H 1.5910 -1.6764 -0.7114
H 1.2861 -2.2938 1.6004
C -1.3483 1.0659 -1.3327
H -1.2742 3.0805 -0.6900
S 1.8268 0.6209 -0.1522
C -0.5088 -1.0956 -0.6070
N -1.3075 0.0804 -0.3981
H 2.8795 1.6305 -2.0079
C 0.9843 -0.9586 -0.1572
O -0.8635 0.9315 -2.4456
C -2.0389 2.3360 -0.9063
H -1.6256 -2.0408 1.0904
H 1.4235 0.7430 -2.5141
H -1.5957 0.2941 0.5428
H 2.2034 -0.0591 2.6982
H -2.6593 2.2012 -0.0230
SMILES: CS[C@H]1[C@@H](B(O)O)C[C@H]1NC(C)=O

27
C11H11ClN2O2
N 1.3378 0.8713 1.5862
H 0.5505 1.8114 -0.0993
C -0.2932 -0.5512 -0.8620
H 2.2434 1.0655 1.1840
H 0.2253 2.6936 1.3934
H 1.4044 1.0826 2.5734
H -1.8252 1.7010 0.7243
Cl 2.2098 -0.8836 -4.6049
C -1.1461 -0.3610 0.3608
O -1.4628 1.4647 3.4356
C -1.0548 1.0119 1.0676
C 0.3079 1.6960 0.9560
C -0.9591 -1.3668 1.4861
C -0.7486 -0.0327 -2.0740
O -0.7025 -2.5393 1.4116
H -0.3425 0.2802 -4.1668
H 1.3128 -1.6032 0.0957
H 2.6778 -1.7878 -1.9578
C 1.7194 -1.2907 -1.9805
C -1.2997 0.6826 2.5311
C 1.2487 -0.7541 -3.1710
H -1.2330 -1.1459 3.5638
C 0.0143 -0.1233 -3.2312
C 0.9477 -1.1854 -0.8294
H -1.7169 0.4503 -2.1198
N -1.2259 -0.6875 2.6669
H -2.1896 -0.4986 0.0601
SMILES: NC[C@@H]1C(=O)NC(=O)[C@@H]1c1ccc(Cl)cc1

18
C4H10O2SSi
H -2.1938 0.7964 1.4190
Si -0.5691 -1.5177 -0.4342
C 2.0545 0.8905 0.5778
O -0.7749 1.1279 -1.7771
H 1.4572 -0.6998 -1.4647
C 1.2706 -1.2178 -0.5218
H -1.0229 -1.9826 0.8900
S -1.5968 0.4021 -0.8333
C -1.6242 1.3408 0.6706
H 1.8863 -0.9363 1.5790
H -1.0767 -2.3710 -1.5190
H -0.6035 1.5263 0.9939
H -2.1261 2.2722 0.4121
C 1.7737 -0.4122 0.6362
H 1.7704 -2.1885 -0.5692
H 2.4015 1.4239 1.4507
O -2.9689 0.0995 -1.1657
H 1.9427 1.4463 -0.3442
SMILES: C=CC[SiH2]S(C)(=O)=O